## Conformers, calculated (isolated molecules, atoms numbered as in the SMILES, hydrogens last, ±0.1 kcal/mol)

### O=C(Nc1ccccc1)Nc1ccc(/C=C/c2ccc[nH]2)nn1

conformer: shape, energy above the lowest (kcal/mol)
- 1: O1-C2-N3-C4 2°; C2-N3-C4-C5 178°; O1-C2-N10-C11 -178°; C2-N10-C11-C12 177°; C13-C14-C15-C16 1°; hydrogen bond N3-H···N23 1.86 Å, 0.00
- 2: O1-C2-N3-C4 0°; C2-N3-C4-C5 179°; O1-C2-N10-C11 179°; C2-N10-C11-C12 -179°; C13-C14-C15-C16 -178°; hydrogen bond N3-H···N23 1.86 Å, 0.73
- 3: O1-C2-N3-C4 2°; C2-N3-C4-C5 -1°; O1-C2-N10-C11 -178°; C2-N10-C11-C12 177°; C13-C14-C15-C16 179°; hydrogen bond N3-H···N23 1.87 Å, 0.94
- 4: O1-C2-N3-C4 2°; C2-N3-C4-C5 -2°; O1-C2-N10-C11 -178°; C2-N10-C11-C12 177°; C13-C14-C15-C16 -3°; hydrogen bond N3-H···N23 1.86 Å, 1.55

### O=C(Nc1ccccc1)Nc1ccc(Cc2cnn[nH]2)cn1

- 1: O1-C2-N3-C4 1°; C2-N3-C4-C5 179°; O1-C2-N10-C11 -178°; C2-N10-C11-C12 178°; C13-C14-C15-C16 53°; hydrogen bond N3-H···N22 1.88 Å, 0.00
- 2: O1-C2-N3-C4 0°; C2-N3-C4-C5 0°; O1-C2-N10-C11 179°; C2-N10-C11-C12 -180°; C13-C14-C15-C16 58°; hydrogen bond N3-H···N22 1.88 Å, 0.00
- 3: O1-C2-N3-C4 -1°; C2-N3-C4-C5 180°; O1-C2-N10-C11 178°; C2-N10-C11-C12 -177°; C13-C14-C15-C16 -68°; hydrogen bond N3-H···N22 1.88 Å, 0.69
- 4: O1-C2-N3-C4 3°; C2-N3-C4-C5 -5°; O1-C2-N10-C11 -177°; C2-N10-C11-C12 175°; C13-C14-C15-C16 -72°; hydrogen bond N3-H···N22 1.88 Å, 0.73

### O=C(Nc1ccccc1)Nc1ccc2c(c1)NCC2

- 1: O1-C2-N3-C4 2°; C2-N3-C4-C5 6°; O1-C2-N10-C11 175°; C2-N10-C11-C12 -123°, 0.00
- 2: O1-C2-N3-C4 -4°; C2-N3-C4-C5 175°; O1-C2-N10-C11 -176°; C2-N10-C11-C12 -58°, 0.18
- 3: O1-C2-N3-C4 176°; C2-N3-C4-C5 -125°; O1-C2-N10-C11 5°; C2-N10-C11-C12 177°, 0.57
- 4: O1-C2-N3-C4 -1°; C2-N3-C4-C5 -178°; O1-C2-N10-C11 4°; C2-N10-C11-C12 171°, 1.20

### O=C(Nc1ccccc1)Nc1ccc2cncnc2c1

- 1: O1-C2-N3-C4 -176°; C2-N3-C4-C5 125°; O1-C2-N10-C11 -2°; C2-N10-C11-C12 -14°, 0.00
- 2: O1-C2-N3-C4 176°; C2-N3-C4-C5 -122°; O1-C2-N10-C11 3°; C2-N10-C11-C12 -176°, 0.66
- 3: O1-C2-N3-C4 0°; C2-N3-C4-C5 1°; O1-C2-N10-C11 -1°; C2-N10-C11-C12 0°, 0.85
- 4: O1-C2-N3-C4 3°; C2-N3-C4-C5 -174°; O1-C2-N10-C11 -173°; C2-N10-C11-C12 -147°, 1.06
- 5: O1-C2-N3-C4 0°; C2-N3-C4-C5 -165°; O1-C2-N10-C11 1°; C2-N10-C11-C12 -168°, 1.55